Vibrations (computed, isolated molecules, harmonic):

CC(C)(C)CNC(=O)c1cccc([N+](=O)[O-])c1, C12H16N2O3:

Frequencies (harmonic, cm-1): 21, 33, 46, 52, 72, 112, 146, 186, 216, 243, 248, 271, 276, 281, 312, 351, 354, 378, 405, 410, 424, 439, 468, 507, 546, 580, 661, 679, 722, 733, 759, 783, 821, 836, 898, 924, 932, 952, 954, 960, 968, 970, 1016, 1017, 1042, 1064, 1089, 1106, 1120, 1178, 1189, 1241, 1254, 1293, 1299, 1315, 1346, 1348, 1386, 1392, 1403, 1405, 1433, 1463, 1478, 1485, 1491, 1493, 1511, 1513, 1515, 1525, 1568, 1592, 1628, 1668, 1736, 3022, 3026, 3032, 3044, 3095, 3100, 3104, 3106, 3110, 3115, 3117, 3203, 3218, 3219, 3236, 3663
Zero-point energy: 7.373 eV
Entropy at 298.15 K (vibrations below 60 cm^-1 counted as 60): 547.2 J/(mol K)
Rotational constants (GHz): 0.850, 0.234, 0.193

CC(C)(C)c1cccc(C(=O)NCBr)c1, C12H16BrNO:

Frequencies (harmonic, cm-1): 22, 32, 51, 63, 112, 120, 170, 208, 233, 264, 282, 301, 320, 322, 335, 367, 386, 397, 422, 465, 506, 539, 551, 589, 616, 668, 714, 729, 763, 808, 820, 879, 930, 945, 950, 957, 964, 984, 998, 1016, 1048, 1055, 1090, 1119, 1142, 1182, 1200, 1244, 1246, 1247, 1270, 1303, 1319, 1330, 1350, 1402, 1402, 1431, 1458, 1473, 1488, 1491, 1496, 1510, 1514, 1520, 1529, 1540, 1630, 1654, 1754, 3029, 3030, 3034, 3104, 3106, 3109, 3112, 3117, 3120, 3136, 3181, 3197, 3200, 3214, 3219, 3637
Zero-point energy: 7.053 eV
Entropy at 298.15 K (vibrations below 60 cm^-1 counted as 60): 527.2 J/(mol K)
Rotational constants (GHz): 0.983, 0.171, 0.160

CC(C)(C)c1cccc(C(=O)NCC#N)c1, C13H16N2O:

Frequencies (harmonic, cm-1): 20, 34, 47, 57, 110, 118, 163, 213, 233, 261, 268, 293, 304, 321, 324, 335, 343, 376, 386, 421, 464, 492, 510, 538, 572, 622, 671, 715, 733, 768, 820, 823, 886, 917, 931, 945, 950, 957, 964, 998, 1016, 1028, 1048, 1055, 1086, 1118, 1140, 1180, 1199, 1245, 1247, 1270, 1303, 1319, 1329, 1349, 1389, 1402, 1402, 1432, 1457, 1462, 1488, 1491, 1495, 1510, 1514, 1520, 1528, 1542, 1629, 1654, 1747, 2295, 3029, 3030, 3034, 3088, 3105, 3106, 3109, 3112, 3117, 3120, 3145, 3181, 3197, 3199, 3214, 3639
Zero-point energy: 7.266 eV
Entropy at 298.15 K (vibrations below 60 cm^-1 counted as 60): 530.1 J/(mol K)
Rotational constants (GHz): 1.056, 0.252, 0.229

CC(C)(C)c1cccc(C(=O)NCC2CC2)c1, C15H21NO:

Frequencies (harmonic, cm-1): 25, 29, 45, 68, 77, 112, 121, 167, 206, 233, 253, 267, 289, 306, 320, 326, 335, 353, 382, 386, 419, 458, 472, 487, 533, 542, 606, 669, 715, 732, 763, 782, 802, 820, 833, 850, 886, 929, 944, 945, 951, 957, 960, 964, 996, 1016, 1024, 1047, 1053, 1055, 1068, 1083, 1118, 1136, 1138, 1177, 1193, 1199, 1205, 1230, 1245, 1246, 1277, 1307, 1320, 1331, 1348, 1373, 1401, 1401, 1430, 1435, 1456, 1476, 1482, 1487, 1491, 1495, 1510, 1513, 1519, 1520, 1528, 1558, 1628, 1653, 1728, 3028, 3028, 3033, 3054, 3103, 3104, 3108, 3110, 3117, 3118, 3120, 3145, 3150, 3154, 3177, 3194, 3198, 3212, 3232, 3247, 3652
Zero-point energy: 9.020 eV
Entropy at 298.15 K (vibrations below 60 cm^-1 counted as 60): 553.5 J/(mol K)
Rotational constants (GHz): 0.966, 0.213, 0.191